Conformers, computed (isolated molecules, atoms numbered as in the SMILES, hydrogens last, ±0.1 kcal/mol)

Nc1cncc(S(=O)(=O)N[C@H](O)[C@H]2CC[C@@H]3CCSC[C@@H]3C2)n1:

conformer: shape | relative energy (kcal/mol)
1: H24-N1-C2-C3 -24°; C5-C6-S7-O8 -10°; C6-S7-N10-C11 -97°; S7-N10-C11-O12 -72°; N10-C11-O12-H30 65°; C11 on C13 equatorial; C17 on C16 equatorial; C20 on C21 axial; C15 on C16 axial; C22 on C21 equatorial; hydrogen bond O12-H···O9 2.19 Å | 0.00
2: H24-N1-C2-C3 20°; C5-C6-S7-O8 19°; C6-S7-N10-C11 79°; S7-N10-C11-O12 -92°; N10-C11-O12-H30 57°; hydrogen bond O12-H···N23 1.96 Å | 2.21
3: H24-N1-C2-C3 -23°; C5-C6-S7-O8 21°; C6-S7-N10-C11 79°; S7-N10-C11-O12 -90°; N10-C11-O12-H30 55°; hydrogen bond O12-H···N23 1.92 Å | 2.22
4: H24-N1-C2-C3 -162°; C5-C6-S7-O8 -15°; C6-S7-N10-C11 69°; S7-N10-C11-O12 -69°; N10-C11-O12-H30 -64°; C11 on C13 equatorial; C17 on C16 equatorial; C20 on C21 axial; C15 on C16 axial; C22 on C21 equatorial | 2.35
5: H24-N1-C2-C3 166°; C5-C6-S7-O8 -9°; C6-S7-N10-C11 72°; S7-N10-C11-O12 -77°; N10-C11-O12-H30 169°; C11 on C13 equatorial; C17 on C16 equatorial; C20 on C21 axial; C15 on C16 axial; C22 on C21 equatorial | 2.45

Nc1cncc(S(=O)(=O)N[C@H](O)[C@@H]2CC[C@H]3CCSC[C@H]3C2)n1:

1: H24-N1-C2-C3 163°; C5-C6-S7-O8 11°; C6-S7-N10-C11 -71°; S7-N10-C11-O12 -90°; N10-C11-O12-H30 56°; C11 on C13 equatorial; C17 on C16 equatorial; C20 on C21 axial; C15 on C16 axial; C22 on C21 equatorial | 0.00
2: H24-N1-C2-C3 -23°; C5-C6-S7-O8 11°; C6-S7-N10-C11 -71°; S7-N10-C11-O12 -88°; N10-C11-O12-H30 56°; C11 on C13 equatorial; C17 on C16 equatorial; C20 on C21 axial; C15 on C16 axial; C22 on C21 equatorial | 0.45
3: H24-N1-C2-C3 -166°; C5-C6-S7-O8 109°; C6-S7-N10-C11 91°; S7-N10-C11-O12 -114°; N10-C11-O12-H30 177°; C11 on C13 equatorial; C17 on C16 equatorial; C20 on C21 axial; C15 on C16 axial; C22 on C21 equatorial | 5.57
4: H24-N1-C2-C3 -162°; C5-C6-S7-O8 90°; C6-S7-N10-C11 57°; S7-N10-C11-O12 -106°; N10-C11-O12-H30 52°; hydrogen bond O12-H···N23 2.04 Å | 7.30
5: H24-N1-C2-C3 26°; C5-C6-S7-O8 -121°; C6-S7-N10-C11 -70°; S7-N10-C11-O12 56°; N10-C11-O12-H30 -159° | 8.15

NC[C@@H]1CC[C@H](N)CC1:

1: H10-N1-C2-C3 -171°; N1-C2-C3-C4 -63°; C5-C6-N7-H20 61°; C2 on C3 equatorial; N7 on C6 axial | 0.00
2: H10-N1-C2-C3 67°; N1-C2-C3-C4 -174°; C5-C6-N7-H20 179°; C2 on C3 axial; N7 on C6 equatorial | 0.54
3: H10-N1-C2-C3 -174°; N1-C2-C3-C4 -174°; C5-C6-N7-H20 -66°; C2 on C3 equatorial; N7 on C6 axial | 0.71
4: H10-N1-C2-C3 54°; N1-C2-C3-C4 -175°; C5-C6-N7-H20 57°; C2 on C3 equatorial; N7 on C6 axial | 0.75
5: H10-N1-C2-C3 -173°; N1-C2-C3-C4 60°; C5-C6-N7-H20 58°; C2 on C3 axial; N7 on C6 equatorial | 3.71